**Computed reaction enthalpies from bond strengths (isolated molecules, 298.15 K, bond dissociation enthalpies in kJ/mol, ±2 kJ/mol)**

COCC1=CCCC1OC(C)=O + ClCl (chlorine) -> Cl (hydrogen chloride) + CC(=O)OC1CCC=C1COCCl; broken H-C in COCC1=CCCC1OC(C)=O 403.7, Cl-Cl in ClCl (chlorine) 242.0; formed H-Cl in Cl (hydrogen chloride) 431.1, C-Cl in CC(=O)OC1CCC=C1COCCl 352.6; ΔH 645.7 - 783.7 = -138.0 kJ/mol